**Enthalpies of isomers (calculated, isolated molecules, 298.15 K)**

C17H32FN3O2S (±1.4 kJ/mol):

isomer	relative enthalpy (kJ/mol)
CC[C@@](C/C=C/N)([C@H](C)[C@@H]1CCOC1)[C@@]1(S)[C@H](F)O[C@@H]1CNCN	0
CC[C@@](C/C=C/N)([C@H](C)[C@@H]1CCOC1)[C@@]1(S)[C@H](CNCN)O[C@@H]1F	1
CC[C@@](C/C=C/N)([C@H](C)[C@@H]1CCOC1)[C@@]1(S)[C@H](F)O[C@H]1CNCN	22
CC[C@@](C/C=C/N)([C@@H](C)[C@H]1CCOC1)[C@]1(S)[C@H](F)O[C@@H]1CNCN	39

C10H12OS (±0.9 kJ/mol):

isomer	relative enthalpy (kJ/mol)
CS[C@@H]1O[C@H]1c1ccc(C)cc1	0
CS[C@@H]1O[C@@H]1c1ccc(C)cc1	4

C8H17BO5 (±1 kJ/mol):

isomer	relative enthalpy (kJ/mol)
CO[C@@H]1O[C@@H](C(C)(C)C)[C@H](B(O)O)O1	0
CO[C@H]1O[C@@H](C(C)(C)C)[C@H](B(O)O)O1	8
CO[C@@H]1O[C@H](B(O)O)[C@H](C(C)(C)C)O1	10
CO[C@@H]1O[C@@H](B(O)O)[C@@H](C(C)(C)C)O1	20

C17H31N3O3S (±1.4 kJ/mol):

isomer	relative enthalpy (kJ/mol)
O=C(N[C@@H]1CCCCO1)N[C@]1(CCO)C[C@@H]2CCCC[C@@H]2SCN1	0
O=C(N[C@@H]1CCCCO1)N[C@]1(CCO)C[C@@H]2CCCC[C@H]2SCN1	10
O=C(N[C@@H]1CCCCO1)N[C@@]1(CCO)C[C@H]2CCCC[C@@H]2SCN1	13
O=C(N[C@@H]1CCCCO1)N[C@@]1(CCO)C[C@H]2CCCC[C@H]2SCN1	29

C12H16OS (±1 kJ/mol):

isomer	relative enthalpy (kJ/mol)
C[C@@H](c1ccccc1)[C@H]1C[C@H](S)CO1	0
C[C@@H](c1ccccc1)[C@@H]1C[C@H](S)CO1	0
C[C@@H](c1ccccc1)[C@@H]1C[C@@H](S)CO1	1
C[C@@H](c1ccccc1)[C@H]1C[C@@H](S)CO1	1

C4H7F3O3 (±1.9 kJ/mol):

isomer	relative enthalpy (kJ/mol)
CCC(O)(O)OC(F)(F)F	0
COC(O)(O)CC(F)(F)F	37
OCC[C@@H](O)OC(F)(F)F	44

C4H5F2N3O3S (±2 kJ/mol):

isomer	relative enthalpy (kJ/mol)
CC(F)(F)c1nc(S(N)(=O)=O)no1	0
Nc1noc(S(=O)(=O)CC(F)F)n1	29

C13H14O4 (±1.1 kJ/mol):

isomer	relative enthalpy (kJ/mol)
COC(=O)C(=O)/C=C/[C@@H](O)c1ccc(C)cc1	0
COC(=O)C(=O)/C=C\[C@@H](O)c1ccc(C)cc1	5